Computed positions (Å) and forces (eV/Å, ±0.009), one bond to hydrogen stretched or pressed. Atoms in the order of the SMILES, hydrogens last

| molecule | bond | relaxed length (Å) | length (Å) | force on H, away from its neighbour (eV/Å) | energy above the relaxed shape (eV) |
| --- | --- | --- | --- | --- | --- |
| N[C@H]1C=C(c2ccco2)C1 | C2–H13 | 1.091 | 1.004 | 3.679 | 0.148 |
| CO/C=C(\O)CC1CCC1 | C1–H13 | 1.092 | 1.311 | -3.822 | 0.516 |
| CN(C)CSSCc1ccc(C#N)cc1 | C1–H18 | 1.088 | 1.001 | 3.754 | 0.151 |
| C=C[C@H](C1CC1)[S@@](C)=O | C8–H21 | 1.088 | 0.958 | 6.431 | 0.367 |
| COS(=O)(=O)OCC(C)=O | C7–H14 | 1.089 | 1.416 | -4.455 | 0.986 |
| CC(=O)OC(=O)CCC(=O)[S@](C)=O | C1–H15 | 1.087 | 1.413 | -4.642 | 1.021 |
| C[Si](C)(C)/C=C/B(O)O | O9–H22 | 0.957 | 1.149 | -5.352 | 0.637 |

# N[C@H]1C=C(c2ccco2)C1

{"atoms": ["N", "C", "C", "C", "C", "C", "C", "C", "O", "C", "H", "H", "H", "H", "H", "H", "H", "H", "H"],
 "positions": [[-3.064, 0.937, -1.226], [-2.317, 0.406, -0.108], [-1.39, -0.741, -0.436], [-0.295, -0.119, 0.044], [1.084, -0.477, 0.205], [2.155, 0.205, 0.705], [3.276, -0.673, 0.601], [2.805, -1.816, 0.046], [1.474, -1.72, -0.202], [-1.03, 1.15, 0.419], [-3.577, 1.768, -0.961], [-2.436, 1.193, -1.978], [-2.963, 0.204, 0.634], [-1.563, -1.71, -0.879], [2.135, 1.206, 1.096], [4.293, -0.481, 0.896], [3.266, -2.748, -0.224], [-0.771, 2.026, -0.176], [-1.024, 1.411, 1.478]],
 "forces": [[0.022, 0.047, -0.111], [2.26, 0.72, -2.559], [0.025, -0.012, -0.053], [0.026, -0.012, 0.009], [0.01, 0.035, 0.011], [-0.041, -0.002, -0.001], [0.047, -0.013, 0.006], [-0.002, -0.021, -0.012], [0.016, -0.03, 0.0], [0.043, 0.019, -0.066], [0.011, -0.012, 0.002], [-0.032, -0.001, 0.014], [-2.358, -0.743, 2.725], [0.006, 0.0, 0.0], [-0.001, 0.014, 0.002], [-0.02, 0.0, -0.005], [-0.009, 0.019, 0.006], [-0.004, -0.013, 0.012], [0.001, 0.005, 0.018]]}

# CO/C=C(\O)CC1CCC1

{"atoms": ["C", "O", "C", "C", "O", "C", "C", "C", "C", "C", "H", "H", "H", "H", "H", "H", "H", "H", "H", "H", "H", "H", "H", "H"],
 "positions": [[-1.359, -0.775, 3.931], [-1.07, -1.197, 2.609], [-0.65, -0.167, 1.799], [-1.075, -0.129, 0.533], [-1.948, -1.062, 0.055], [-0.625, 0.856, -0.487], [0.193, 0.208, -1.589], [1.584, -0.362, -1.232], [2.09, 0.15, -2.6], [0.885, 1.115, -2.63], [-1.641, -1.659, 4.494], [-2.18, -0.056, 3.938], [-0.303, -0.227, 4.482], [0.051, 0.545, 2.212], [-2.14, -1.662, 0.785], [-0.027, 1.625, 0.006], [-1.504, 1.344, -0.918], [-0.402, -0.556, -2.092], [2.027, 0.202, -0.409], [1.662, -1.425, -1.015], [1.999, -0.619, -3.366], [3.088, 0.579, -2.645], [1.143, 2.079, -2.188], [0.382, 1.283, -3.58]],
 "forces": [[2.689, 1.269, 1.069], [0.026, 0.136, 0.437], [-0.01, 0.058, -0.128], [0.029, -0.002, 0.065], [-0.022, -0.015, 0.0], [-0.014, 0.001, -0.002], [0.025, -0.018, -0.005], [-0.002, 0.02, -0.01], [-0.003, -0.018, 0.017], [0.0, -0.002, -0.009], [0.186, 0.038, 0.074], [0.212, 0.111, 0.054], [-3.106, -1.58, -1.571], [-0.001, -0.01, 0.023], [-0.001, 0.005, -0.022], [-0.001, -0.004, 0.004], [0.004, 0.002, 0.0], [0.001, 0.008, 0.0], [-0.005, -0.008, -0.011], [0.003, 0.001, 0.001], [-0.007, 0.004, -0.001], [0.001, 0.006, 0.001], [-0.004, -0.002, 0.003], [0.0, 0.002, 0.011]]}

# CN(C)CSSCc1ccc(C#N)cc1

{"atoms": ["C", "N", "C", "C", "S", "S", "C", "C", "C", "C", "C", "C", "N", "C", "C", "H", "H", "H", "H", "H", "H", "H", "H", "H", "H", "H", "H", "H", "H"],
 "positions": [[-3.093, -0.224, 0.03], [-2.251, -0.738, 1.095], [-2.826, -1.92, 1.709], [-0.89, -0.9, 0.718], [-0.525, -2.169, -0.61], [-0.58, -1.093, -2.334], [1.162, -0.577, -2.535], [1.624, 0.305, -1.42], [1.231, 1.645, -1.369], [1.596, 2.449, -0.303], [2.361, 1.913, 0.737], [2.74, 2.739, 1.846], [3.046, 3.407, 2.742], [2.763, 0.578, 0.695], [2.394, -0.217, -0.382], [-3.235, -0.954, -0.779], [-2.642, 0.671, -0.393], [-3.99, 0.008, 0.408], [-2.931, -2.751, 1.0], [-2.196, -2.244, 2.537], [-3.811, -1.674, 2.101], [-0.479, 0.037, 0.35], [-0.311, -1.249, 1.573], [1.778, -1.47, -2.619], [1.172, -0.051, -3.491], [0.624, 2.054, -2.165], [1.294, 3.486, -0.264], [3.357, 0.172, 1.501], [2.697, -1.254, -0.414]],
 "forces": [[3.166, -0.834, -1.376], [0.074, 0.003, -0.017], [0.025, -0.007, 0.019], [-0.006, -0.028, 0.026], [0.005, 0.005, 0.0], [-0.007, 0.001, 0.003], [0.009, -0.006, -0.012], [-0.003, -0.016, 0.0], [0.019, 0.003, 0.018], [-0.018, 0.031, -0.005], [0.021, -0.011, 0.008], [0.0, 0.01, 0.013], [-0.003, -0.008, -0.009], [0.003, -0.005, 0.012], [-0.012, 0.01, -0.01], [0.072, -0.008, -0.028], [0.047, -0.019, -0.026], [-3.358, 0.877, 1.431], [0.002, 0.0, -0.001], [-0.02, 0.007, -0.023], [-0.013, -0.004, 0.005], [0.001, 0.008, -0.001], [0.004, 0.004, -0.008], [0.001, 0.004, 0.0], [-0.001, -0.003, 0.009], [-0.011, 0.005, -0.02], [0.005, -0.019, 0.001], [-0.006, 0.008, -0.009], [0.004, -0.008, -0.001]]}

# C=C[C@H](C1CC1)[S@@](C)=O

{"atoms": ["C", "C", "C", "C", "C", "C", "S", "C", "O", "H", "H", "H", "H", "H", "H", "H", "H", "H", "H", "H", "H"],
 "positions": [[-0.065, -2.084, 1.315], [-0.574, -1.273, 0.387], [0.056, 0.01, -0.029], [-0.852, 1.193, 0.193], [-0.862, 1.847, 1.544], [-0.251, 2.558, 0.365], [0.453, 0.007, -1.824], [1.546, -1.417, -1.83], [-0.789, -0.402, -2.527], [0.864, -1.849, 1.82], [-0.566, -2.998, 1.596], [-1.502, -1.524, -0.112], [1.01, 0.168, 0.484], [-1.793, 1.132, -0.335], [-0.193, 1.445, 2.29], [-1.804, 2.209, 1.924], [-0.78, 3.399, -0.054], [0.826, 2.634, 0.327], [1.839, -1.571, -2.865], [2.424, -1.196, -1.222], [1.079, -2.183, -1.494]],
 "forces": [[0.007, 0.039, -0.044], [0.0, -0.064, 0.035], [0.027, 0.029, -0.018], [0.029, 0.003, 0.02], [-0.038, 0.02, -0.036], [0.006, -0.024, 0.001], [0.022, 0.13, -0.014], [3.068, 4.904, -2.155], [-0.007, -0.032, -0.002], [-0.008, 0.002, 0.003], [-0.005, -0.016, 0.004], [0.007, 0.002, -0.001], [-0.004, 0.001, 0.002], [-0.023, 0.002, -0.005], [0.018, -0.011, 0.02], [0.016, -0.004, -0.003], [0.0, 0.002, 0.001], [-0.009, 0.002, 0.0], [0.049, 0.081, -0.018], [0.004, 0.057, -0.056], [-3.158, -5.124, 2.265]]}

# COS(=O)(=O)OCC(C)=O

{"atoms": ["C", "O", "S", "O", "O", "O", "C", "C", "C", "O", "H", "H", "H", "H", "H", "H", "H", "H"],
 "positions": [[0.399, 2.295, 1.176], [1.002, 0.982, 1.301], [1.973, 0.552, 0.16], [2.747, 1.653, -0.27], [2.551, -0.662, 0.6], [0.996, 0.257, -1.046], [0.22, -0.937, -0.987], [-1.198, -0.686, -0.506], [-2.033, -1.928, -0.356], [-1.611, 0.424, -0.275], [-0.19, 2.338, 0.267], [1.18, 3.048, 1.185], [-0.241, 2.386, 2.045], [0.169, -1.443, -2.308], [0.711, -1.681, -0.357], [-1.932, -2.573, -1.228], [-1.684, -2.492, 0.509], [-3.072, -1.653, -0.213]],
 "forces": [[-0.01, 0.026, 0.009], [-0.009, -0.011, -0.01], [0.144, 0.026, 0.083], [-0.034, -0.031, -0.002], [-0.021, 0.0, -0.011], [-0.269, -0.301, -0.185], [-0.003, -1.033, -3.452], [-0.034, -0.149, -0.392], [0.016, -0.025, 0.009], [0.06, 0.035, 0.03], [0.0, 0.001, 0.006], [-0.005, -0.012, -0.002], [0.01, -0.004, -0.017], [0.124, 1.553, 4.174], [0.029, -0.098, -0.286], [0.005, 0.018, 0.014], [-0.004, -0.003, 0.017], [0.002, 0.009, 0.014]]}

# CC(=O)OC(=O)CCC(=O)[S@](C)=O

{"atoms": ["C", "C", "O", "O", "C", "O", "C", "C", "C", "O", "S", "C", "O", "H", "H", "H", "H", "H", "H", "H", "H", "H", "H"],
 "positions": [[0.094, 2.766, 1.555], [-1.253, 2.282, 1.996], [-2.09, 2.934, 2.531], [-1.502, 0.904, 1.85], [-1.118, 0.256, 0.723], [-0.778, 0.81, -0.287], [-1.221, -1.233, 0.903], [-0.593, -1.959, -0.269], [0.868, -1.627, -0.376], [1.55, -1.142, 0.485], [1.634, -2.047, -2.009], [1.813, -0.304, -2.436], [0.568, -2.617, -2.866], [0.843, 1.983, 1.626], [0.012, 3.173, 0.204], [0.359, 3.616, 2.174], [-2.277, -1.487, 0.999], [-0.74, -1.494, 1.844], [-1.068, -1.717, -1.22], [-0.679, -3.042, -0.161], [0.834, 0.168, -2.416], [2.488, 0.155, -1.718], [2.237, -0.279, -3.437]],
 "forces": [[-0.294, 1.113, -3.601], [0.037, 0.045, -0.376], [-0.018, 0.053, 0.078], [0.044, 0.03, 0.021], [0.018, 0.04, -0.058], [-0.034, -0.094, -0.009], [-0.018, -0.031, 0.016], [-0.011, 0.001, -0.016], [0.007, 0.01, 0.004], [0.004, -0.005, -0.001], [-0.02, -0.02, -0.017], [0.013, -0.006, -0.016], [0.015, 0.006, 0.013], [0.019, 0.043, -0.282], [0.243, -1.329, 4.441], [-0.011, 0.127, -0.223], [0.016, 0.0, 0.003], [-0.006, 0.002, -0.005], [0.004, -0.001, 0.009], [-0.002, -0.002, 0.004], [-0.014, 0.008, 0.0], [0.007, 0.008, 0.005], [-0.001, 0.0, 0.01]]}

# C[Si](C)(C)/C=C/B(O)O

{"atoms": ["C", "Si", "C", "C", "C", "C", "B", "O", "O", "H", "H", "H", "H", "H", "H", "H", "H", "H", "H", "H", "H", "H"],
 "positions": [[-2.279, 1.266, 0.003], [-0.419, 1.093, -0.011], [0.285, 1.527, 1.659], [0.296, 2.209, -1.328], [0.023, -0.675, -0.427], [0.733, -1.503, 0.362], [1.111, -2.976, 0.003], [1.813, -3.7, 0.917], [0.78, -3.582, -1.177], [-2.572, 2.291, 0.235], [-2.707, 1.009, -0.967], [-2.728, 0.61, 0.75], [-0.128, 0.893, 2.445], [1.37, 1.418, 1.674], [0.05, 2.563, 1.912], [1.383, 2.127, -1.366], [-0.093, 1.954, -2.314], [0.046, 3.254, -1.134], [-0.319, -1.059, -1.393], [1.073, -1.125, 1.323], [1.994, -4.588, 0.603], [0.19, -2.893, -1.883]],
 "forces": [[-0.002, -0.009, -0.01], [-0.019, 0.006, -0.013], [0.011, -0.007, 0.02], [0.019, 0.039, 0.014], [0.036, 0.0, 0.061], [0.001, 0.007, 0.008], [-0.186, 0.224, -0.195], [0.005, -0.007, -0.001], [-2.609, 2.832, -3.284], [-0.001, 0.005, -0.001], [0.004, 0.0, 0.007], [-0.001, 0.002, 0.003], [0.003, -0.002, -0.01], [-0.005, 0.005, 0.003], [0.0, 0.001, -0.007], [-0.017, -0.002, -0.002], [-0.001, -0.006, -0.012], [0.0, -0.026, -0.001], [-0.011, 0.0, -0.019], [-0.003, 0.018, 0.002], [0.015, -0.046, -0.005], [2.759, -3.04, 3.441]]}